Vibrations, calculated (gas phase, harmonic)

COc1cccc2cc(S(C)(=O)=O)[nH]c12, C10H11NO3S

Harmonic vibrations (cm^-1): 37, 66, 91, 96, 176, 189, 202, 220, 246, 276, 299, 310, 336, 344, 422, 489, 503, 512, 528, 560, 579, 595, 634, 658, 725, 744, 777, 789, 835, 870, 875, 959, 969, 979, 989, 1002, 1076, 1114, 1139, 1177, 1184, 1197, 1218, 1219, 1295, 1328, 1350, 1353, 1384, 1411, 1446, 1459, 1460, 1462, 1483, 1505, 1517, 1523, 1570, 1631, 1677, 3028, 3060, 3099, 3164, 3165, 3178, 3190, 3208, 3220, 3262, 3654
Zero-point energy: 528 kJ/mol
Entropy at 298.15 K (vibrations below 60 cm^-1 counted as 60): 485.5 J/(mol K)
Rotational constants (GHz): 1.120, 0.323, 0.266

O=S(=O)(NC1CCCCC1)[C@@]12CCC[C@@H]1C2, C12H21NO2S

Harmonic vibrations (cm^-1): 19, 35, 41, 93, 117, 161, 194, 228, 241, 253, 278, 282, 305, 338, 395, 410, 428, 435, 440, 468, 495, 571, 599, 611, 622, 678, 798, 816, 819, 835, 856, 892, 900, 907, 908, 917, 930, 941, 966, 983, 1004, 1014, 1047, 1052, 1072, 1073, 1087, 1093, 1119, 1125, 1128, 1168, 1175, 1189, 1204, 1221, 1247, 1264, 1268, 1289, 1292, 1295, 1328, 1335, 1338, 1347, 1348, 1372, 1374, 1382, 1387, 1390, 1399, 1400, 1460, 1485, 1487, 1491, 1493, 1497, 1498, 1501, 1511, 1522, 3007, 3012, 3017, 3023, 3026, 3051, 3052, 3061, 3067, 3078, 3079, 3082, 3085, 3097, 3098, 3099, 3121, 3143, 3197, 3241, 3573
Zero-point energy: 856 kJ/mol
Entropy at 298.15 K (vibrations below 60 cm^-1 counted as 60): 513.6 J/(mol K)
Rotational constants (GHz): 1.014, 0.273, 0.246

O=N[C@@H]([SiH3])Cc1ccc(Cl)cc1, C8H10ClNOSi

Harmonic vibrations (cm^-1): 18, 40, 60, 98, 124, 144, 212, 225, 255, 316, 348, 375, 415, 422, 513, 554, 620, 642, 645, 689, 726, 743, 833, 842, 848, 900, 933, 954, 958, 962, 973, 982, 1036, 1074, 1108, 1121, 1125, 1192, 1197, 1232, 1298, 1309, 1333, 1361, 1438, 1494, 1532, 1566, 1621, 1648, 2259, 2279, 2285, 3037, 3044, 3098, 3172, 3177, 3212, 3213
Zero-point energy: 418 kJ/mol
Entropy at 298.15 K (vibrations below 60 cm^-1 counted as 60): 471.0 J/(mol K)
Rotational constants (GHz): 1.857, 0.297, 0.281

C#Cc1ccc(C(C)C)nn1, C9H10N2

Harmonic vibrations (cm^-1): 36, 68, 125, 169, 212, 230, 267, 294, 298, 368, 434, 494, 505, 545, 587, 648, 648, 670, 701, 802, 824, 865, 914, 936, 980, 998, 1058, 1081, 1113, 1140, 1162, 1188, 1242, 1254, 1323, 1348, 1400, 1406, 1417, 1452, 1493, 1500, 1508, 1522, 1588, 1624, 2176, 3037, 3038, 3040, 3114, 3116, 3127, 3131, 3192, 3214, 3463
Zero-point energy: 443 kJ/mol
Entropy at 298.15 K (vibrations below 60 cm^-1 counted as 60): 421.5 J/(mol K)
Rotational constants (GHz): 3.321, 0.585, 0.556

CC(=O)O/C(O)=C/C(=O)CC#N, C7H7NO4

Harmonic vibrations (cm^-1): 16, 33, 67, 88, 105, 123, 163, 215, 265, 313, 343, 369, 434, 507, 549, 574, 590, 638, 691, 745, 794, 894, 943, 946, 992, 1003, 1004, 1058, 1072, 1179, 1218, 1231, 1299, 1315, 1375, 1411, 1448, 1478, 1486, 1503, 1642, 1678, 1859, 2303, 2890, 3069, 3073, 3124, 3146, 3189, 3289
Zero-point energy: 357 kJ/mol
Entropy at 298.15 K (vibrations below 60 cm^-1 counted as 60): 463.7 J/(mol K)
Rotational constants (GHz): 1.371, 0.594, 0.427

CC(=O)O/C(O)=C\C(=O)CC#N, C7H7NO4

Harmonic vibrations (cm^-1): 35, 42, 94, 110, 130, 148, 164, 182, 268, 318, 370, 398, 416, 464, 542, 571, 577, 655, 663, 700, 725, 820, 852, 891, 956, 965, 992, 1051, 1076, 1200, 1228, 1258, 1276, 1307, 1327, 1415, 1449, 1460, 1480, 1485, 1719, 1721, 1809, 2297, 3063, 3078, 3141, 3143, 3188, 3223, 3536
Zero-point energy: 359 kJ/mol
Entropy at 298.15 K (vibrations below 60 cm^-1 counted as 60): 456.0 J/(mol K)
Rotational constants (GHz): 1.349, 0.772, 0.540